Conformers, calculated (isolated molecules, atoms numbered as in the SMILES, hydrogens last, ±0.004 eV)

FC(F)(F)O/C=C(\Oc1ccccc1)C1CC1

conformer: shape, energy above the lowest (eV)
1: F1-C2-O5-C6 -61°; C2-O5-C6-C7 -150°; C6-C7-O8-C9 69°; C7-O8-C9-C10 -165°; C6-C7-C15-C16 -146°, 0.000
2: F1-C2-O5-C6 59°; C2-O5-C6-C7 178°; C6-C7-O8-C9 124°; C7-O8-C9-C10 153°; C6-C7-C15-C16 104°, 0.066
3: F1-C2-O5-C6 60°; C2-O5-C6-C7 -175°; C6-C7-O8-C9 125°; C7-O8-C9-C10 -33°; C6-C7-C15-C16 102°, 0.066
4: F1-C2-O5-C6 -180°; C2-O5-C6-C7 -152°; C6-C7-O8-C9 103°; C7-O8-C9-C10 149°; C6-C7-C15-C16 -28°, 0.075
5: F1-C2-O5-C6 179°; C2-O5-C6-C7 157°; C6-C7-O8-C9 98°; C7-O8-C9-C10 156°; C6-C7-C15-C16 -27°, 0.086

CSC[C@@](C)(CO)[C@](C)(N)[C@@H](CO)c1nc[nH]n1

1: C1-S2-C3-C4 96°; S2-C3-C4-C5 -176°; C3-C4-C6-O7 -176°; C4-C6-O7-H29 -22°; C3-C4-C8-C9 -84°; hydrogen bond O7-H···N10 1.93 Å; hydrogen bond N10-H···O13 2.24 Å; hydrogen bond O13-H···N15 2.07 Å, 0.000
2: C1-S2-C3-C4 -167°; S2-C3-C4-C5 -51°; C3-C4-C6-O7 -74°; C4-C6-O7-H29 62°; C3-C4-C8-C9 -169°; hydrogen bond O13-H···N10 1.88 Å, 0.030
3: C1-S2-C3-C4 173°; S2-C3-C4-C5 56°; C3-C4-C6-O7 -59°; C4-C6-O7-H29 -78°; C3-C4-C8-C9 -164°; hydrogen bond O13-H···N10 1.85 Å, 0.042
4: C1-S2-C3-C4 -173°; S2-C3-C4-C5 -51°; C3-C4-C6-O7 174°; C4-C6-O7-H29 -84°; C3-C4-C8-C9 -177°; hydrogen bond O7-H···N18 2.19 Å; hydrogen bond O13-H···N10 1.88 Å, 0.090
5: C1-S2-C3-C4 -168°; S2-C3-C4-C5 -50°; C3-C4-C6-O7 58°; C4-C6-O7-H29 -155°; C3-C4-C8-C9 73°; hydrogen bond N10-H···O7 2.22 Å, 0.136

CSC[C@@](C)(CO)[C@](C)(N)[C@H](CO)c1nc[nH]n1

1: C1-S2-C3-C4 178°; S2-C3-C4-C5 -178°; C3-C4-C6-O7 -175°; C4-C6-O7-H29 -25°; C3-C4-C8-C9 -82°; hydrogen bond O7-H···N10 1.92 Å; hydrogen bond N10-H···O13 2.22 Å; hydrogen bond N10-H···N18 2.26 Å, 0.000
2: C1-S2-C3-C4 -178°; S2-C3-C4-C5 -66°; C3-C4-C6-O7 41°; C4-C6-O7-H29 -76°; C3-C4-C8-C9 -77°, 0.018
3: C1-S2-C3-C4 98°; S2-C3-C4-C5 -63°; C3-C4-C6-O7 -84°; C4-C6-O7-H29 58°; C3-C4-C8-C9 164°; hydrogen bond N10-H···N15 2.16 Å; hydrogen bond O13-H···N10 1.93 Å, 0.046
4: C1-S2-C3-C4 -103°; S2-C3-C4-C5 -54°; C3-C4-C6-O7 53°; C4-C6-O7-H29 84°; C3-C4-C8-C9 71°; hydrogen bond O7-H···N18 1.88 Å; hydrogen bond O13-H···N15 2.04 Å, 0.113
5: C1-S2-C3-C4 -172°; S2-C3-C4-C5 54°; C3-C4-C6-O7 65°; C4-C6-O7-H29 112°; C3-C4-C8-C9 78°; hydrogen bond O7-H···O13 1.82 Å; hydrogen bond N10-H···O7 2.20 Å; hydrogen bond O13-H···N15 1.96 Å, 0.113

O=C(O)[C@@H]1S[C@@H](Br)C[C@@H]2C[C@H]21

1: O1-C2-O3-H12 -1°; O1-C2-C4-S5 110°; C2 on C4 equatorial; Br7 on C6 axial; C10 on C9 equatorial; C10 on C11 equatorial, 0.000
2: O1-C2-O3-H12 0°; O1-C2-C4-S5 2°; C2 on C4 equatorial; Br7 on C6 axial; C10 on C9 equatorial; C10 on C11 equatorial, 0.027
3: O1-C2-O3-H12 2°; O1-C2-C4-S5 -101°, 0.053
4: O1-C2-O3-H12 176°; O1-C2-C4-S5 -168°, 0.138
5: O1-C2-O3-H12 176°; O1-C2-C4-S5 -31°; C2 on C4 equatorial; Br7 on C6 axial; C10 on C9 equatorial; C10 on C11 equatorial, 0.165

O=C(O)[C@@H]1S[C@@H](Br)C[C@H]2C[C@H]21

1: O1-C2-O3-H12 -2°; O1-C2-C4-S5 89°, 0.000
2: O1-C2-O3-H12 1°; O1-C2-C4-S5 -101°, 0.057
3: O1-C2-O3-H12 -1°; O1-C2-C4-S5 114°, 0.096
4: O1-C2-O3-H12 -2°; O1-C2-C4-S5 94°, 0.099
5: O1-C2-O3-H12 -175°; O1-C2-C4-S5 156°, 0.100

O=C(O)[C@@H]1S[C@H](Br)C[C@@H]2C[C@H]21

1: O1-C2-O3-H12 -3°; O1-C2-C4-S5 107°, 0.000
2: O1-C2-O3-H12 -2°; O1-C2-C4-S5 110°; C2 on C4 equatorial; Br7 on C6 equatorial; C10 on C9 equatorial; C10 on C11 equatorial, 0.018
3: O1-C2-O3-H12 3°; O1-C2-C4-S5 -91°, 0.023
4: O1-C2-O3-H12 175°; O1-C2-C4-S5 -153°, 0.062
5: O1-C2-O3-H12 0°; O1-C2-C4-S5 -43°; C2 on C4 equatorial; Br7 on C6 equatorial; C10 on C9 equatorial; C10 on C11 equatorial, 0.074